Geometry (computed, isolated molecules, Å, at the energy minimum)

25
C9H12ClNO2
O -0.697 -1.344 -1.424
H 2.642 2.017 -2.107
H -0.222 -0.220 2.314
H 0.581 0.651 -2.114
C -0.315 -1.283 2.097
O -0.122 -1.543 0.713
N 2.360 2.805 -0.231
H -1.066 -3.375 -1.249
C 1.552 2.829 0.829
H 1.857 3.470 1.647
C -1.281 0.477 -0.068
H 0.475 -1.822 2.609
C -1.048 -1.028 -0.153
H -0.244 -2.810 -2.723
H -1.811 0.700 0.854
H -1.287 -1.650 2.422
C -0.310 -2.701 -1.646
H -1.944 0.728 -0.894
C 0.376 2.094 0.920
Cl -2.713 -1.817 0.220
H 0.652 -2.907 -1.185
C -0.007 1.278 -0.139
C 1.983 2.025 -1.249
C 0.826 1.258 -1.256
H -0.237 2.170 1.810
SMILES: COC(Cl)(Cc1ccncc1)OC

20
C4H10BFO4
H -0.482 -0.527 -2.660
H 2.725 -1.480 1.536
F 1.478 0.234 -1.449
H -1.449 -1.858 -1.994
C -0.123 1.363 -0.133
O -0.877 0.616 2.224
H -0.625 1.672 -1.048
B -1.134 1.308 1.085
O -0.195 -1.019 -0.663
H 1.395 -2.320 0.698
H 0.638 2.119 0.075
O 1.350 -0.241 0.741
H 2.671 -1.507 -0.240
O -2.293 2.016 0.985
C -1.044 -0.872 -1.795
C 0.608 0.066 -0.375
H -0.042 0.141 2.143
H -1.863 -0.184 -1.585
H -2.815 1.947 1.788
C 2.075 -1.473 0.668
SMILES: COC(F)(CB(O)O)OC

19
C5H9FO4
H -1.509 0.030 -1.695
C -0.495 -0.224 -1.388
O 1.239 0.519 -2.852
H -0.016 1.191 2.389
H -1.476 0.174 2.492
H -0.197 2.018 -0.699
C -0.484 -0.271 0.129
O 0.749 -0.437 0.703
H 2.348 -1.639 0.921
C 1.487 -1.579 0.266
C -1.028 1.047 2.024
C 0.474 0.790 -1.970
H -0.247 -1.199 -1.791
H 1.823 -1.453 -0.762
O -1.034 0.896 0.598
H -1.632 1.924 2.223
H 0.889 -2.483 0.363
F -1.290 -1.333 0.512
O 0.399 2.029 -1.464
SMILES: COC(F)(CC(=O)O)OC

23
C6H12FNO3
O -0.392 -0.165 2.627
C -0.737 0.764 1.916
O 1.169 -0.645 -0.531
H -2.156 -0.877 -0.509
H -0.931 2.254 3.414
H 1.581 0.665 -2.581
O -0.338 0.160 -1.960
H -1.255 2.871 1.777
H -1.092 -1.462 0.780
N -1.236 0.585 0.663
H 1.055 -1.517 1.357
C -0.103 -0.794 -1.012
C -0.639 2.198 2.369
H 0.841 -0.713 -3.430
H 0.241 0.933 -3.724
H 1.484 -2.625 0.016
H -1.368 1.392 0.080
C -1.221 -0.700 0.017
H 2.651 -1.417 0.589
F -0.212 -2.056 -1.591
H 0.401 2.512 2.291
C 1.600 -1.622 0.420
C 0.656 0.260 -2.981
SMILES: COC(F)(CNC(C)=O)OC

29
C11H15FO2
H -0.564 3.493 0.828
O -0.161 0.868 -2.467
C 1.189 -2.087 1.728
H 0.658 -1.312 -1.541
H 2.238 -2.518 -0.093
H -1.978 -0.601 -1.611
H 2.993 -2.121 2.891
C -1.021 1.265 -1.490
C -0.827 -0.778 1.440
C 0.533 1.923 -3.133
O -0.380 2.161 -0.667
C 2.179 -2.791 2.612
H -1.382 1.954 1.141
H -1.698 -0.307 1.879
C -0.627 -0.704 0.064
C 1.379 -2.026 0.347
C 0.067 -1.458 2.261
H 1.002 1.463 -3.996
H -0.162 2.694 -3.460
H -0.113 -1.503 3.327
H 2.618 -3.648 2.105
H -2.092 3.129 -0.000
H 1.288 2.358 -2.483
H -2.465 0.355 -0.223
C -1.605 0.035 -0.810
C -1.165 2.706 0.384
F -2.098 1.937 -2.084
C 0.488 -1.348 -0.475
H 1.708 -3.140 3.530
SMILES: COC(F)(Cc1ccc(C)cc1)OC